Calculated positions (Å), a relaxed molecule. Atoms in the order of the SMILES, hydrogens last

FC(F)/C=C(\S)C1CC1

atom,x (Å),y (Å),z (Å)
F1,-3.281,-0.354,-1.420
C2,-2.043,0.137,-1.715
F3,-1.741,-0.314,-2.964
C4,-1.034,-0.368,-0.752
C5,-0.496,0.358,0.235
S6,-1.074,1.991,0.588
C7,0.563,-0.148,1.140
C8,1.510,-1.224,0.704
C9,2.002,0.191,0.826
H10,-2.113,1.223,-1.751
H11,-0.738,-1.400,-0.881
H12,0.088,2.426,1.090
H13,0.296,-0.127,2.188
H14,1.403,-1.621,-0.293
H15,1.822,-1.939,1.450
H16,2.653,0.443,1.649
H17,2.186,0.726,-0.093

Bonds of each atom but hydrogen, with their lengths:
F1: C2 1.364
C2: F1 1.364, F3 1.362, C4 1.483, H10 1.089
F3: C2 1.362
C4: C2 1.483, C5 1.338, H11 1.081
C5: C4 1.338, S6 1.768, C7 1.482
S6: C5 1.768, H12 1.338
C7: C5 1.482, C8 1.498, C9 1.511, H13 1.082
C8: C7 1.498, C9 1.503, H14 1.078, H15 1.079
C9: C7 1.511, C8 1.503, H16 1.079, H17 1.079